Computed positions (Å), a relaxed molecule. Atoms in the order of the SMILES, hydrogens last

31
C12H17NS
C -1.429 -1.775 -1.367
N -0.073 -1.341 -1.122
C 0.290 -1.108 0.183
C -0.451 -1.351 1.284
C 0.029 -1.162 2.638
C -0.699 -1.287 3.795
C 0.051 -1.010 4.971
C 1.346 -0.680 4.697
S 1.658 -0.710 3.009
C 0.515 -0.474 -2.130
C -0.098 0.910 -2.202
C 0.146 1.898 -1.038
C 0.259 3.026 -2.087
C 0.550 1.944 -3.150
H -1.617 -2.703 -0.829
H -2.174 -1.037 -1.046
H -1.554 -1.960 -2.431
H 1.297 -0.718 0.289
H -1.471 -1.703 1.198
H -1.743 -1.564 3.794
H -0.352 -1.054 5.971
H 2.132 -0.426 5.388
H 0.426 -0.973 -3.099
H 1.582 -0.382 -1.910
H -1.168 0.839 -2.410
H -0.612 1.980 -0.262
H 1.111 1.704 -0.566
H -0.705 3.500 -2.262
H 1.010 3.796 -1.928
H 1.622 1.760 -3.240
H 0.125 2.067 -4.144

Bonds of each atom but hydrogen, with their lengths:
C1: N2 1.445, H15 1.089, H16 1.097, H17 1.087
N2: C1 1.445, C3 1.374, C10 1.454
C3: N2 1.374, C4 1.349, H18 1.085
C4: C3 1.349, C5 1.449, H19 1.082
C5: C4 1.449, C6 1.373, S9 1.731
C6: C5 1.373, C7 1.422, H20 1.080
C7: C6 1.422, C8 1.364, H21 1.079
C8: C7 1.364, S9 1.717, H22 1.077
S9: C5 1.731, C8 1.717
C10: N2 1.454, C11 1.515, H23 1.094, H24 1.093
C11: C10 1.515, C12 1.546, C14 1.545, H25 1.092
C12: C11 1.546, C13 1.545, H26 1.088, H27 1.092
C13: C12 1.545, C14 1.544, H28 1.088, H29 1.087
C14: C11 1.545, C13 1.544, H30 1.091, H31 1.088

Double bond: C3=C4
Aromatic bonds: C5:C6, C5:S9, C6:C7, C7:C8, C8:S9

SMILES: CN(/C=C/c1cccs1)CC1CCC1